# Deprotonation enthalpies (calculated, isolated molecules, 298.15 K, ±0.5 kcal/mol)

## NC(C(=O)NCC(F)(F)F)C(F)(F)F

ion formed: atom; deprotonation enthalpy (kcal/mol)
NC(C(=O)[N-]CC(F)(F)F)C(F)(F)F: N; 336.9
N[C-](C(=O)NCC(F)(F)F)C(F)(F)F: C; 350.3

## CC(=O)NCC(C)(C)Cl

CC(=O)[N-]CC(C)(C)Cl: N; 354.0
[CH2-]C(=O)NCC(C)(C)Cl: C; 372.3